# Conformers, computed (gas phase, atoms numbered as in the SMILES, hydrogens last, ±0.4 kJ/mol)

## CN(C)/C=C/C[P@](C)N(C(=O)CCl)c1csnn1

conformer: shape | ΔE (kJ/mol)
1: C1-N2-C4-C5 -146°; C4-C5-C6-P7 -119°; C5-C6-P7-C8 167°; C6-P7-N9-C10 -135°; P7-N9-C10-O11 167° | 0.00
2: C1-N2-C4-C5 149°; C4-C5-C6-P7 -93°; C5-C6-P7-C8 169°; C6-P7-N9-C10 -109°; P7-N9-C10-O11 -173° | 4.70
3: C1-N2-C4-C5 9°; C4-C5-C6-P7 96°; C5-C6-P7-C8 152°; C6-P7-N9-C10 -109°; P7-N9-C10-O11 -176° | 6.92
4: C1-N2-C4-C5 7°; C4-C5-C6-P7 -92°; C5-C6-P7-C8 -70°; C6-P7-N9-C10 -117°; P7-N9-C10-O11 -169° | 7.94
5: C1-N2-C4-C5 -144°; C4-C5-C6-P7 -99°; C5-C6-P7-C8 46°; C6-P7-N9-C10 -119°; P7-N9-C10-O11 179° | 13.15

## CN(C)/C=C/c1nc([P@](C)CCl)ccc1OC1CC1

1: C1-N2-C4-C5 -154°; C4-C5-C6-N7 4°; N7-C8-P9-C10 165°; C8-P9-C11-Cl12 57°; C14-C15-O16-C17 2° | 0.00
2: C1-N2-C4-C5 -154°; C4-C5-C6-N7 3°; N7-C8-P9-C10 47°; C8-P9-C11-Cl12 171°; C14-C15-O16-C17 1° | 0.54
3: C1-N2-C4-C5 8°; C4-C5-C6-N7 -2°; N7-C8-P9-C10 48°; C8-P9-C11-Cl12 -75°; C14-C15-O16-C17 2° | 1.91
4: C1-N2-C4-C5 -8°; C4-C5-C6-N7 7°; N7-C8-P9-C10 162°; C8-P9-C11-Cl12 57°; C14-C15-O16-C17 -99° | 10.99
5: C1-N2-C4-C5 -8°; C4-C5-C6-N7 5°; N7-C8-P9-C10 46°; C8-P9-C11-Cl12 172°; C14-C15-O16-C17 -98° | 12.90

## CN(C)/C=C\c1nc([P@](C)CCl)ccc1OC1CC1

1: C1-N2-C4-C5 15°; C4-C5-C6-N7 25°; N7-C8-P9-C10 159°; C8-P9-C11-Cl12 178°; C14-C15-O16-C17 1° | 0.00
2: C1-N2-C4-C5 -14°; C4-C5-C6-N7 -33°; N7-C8-P9-C10 34°; C8-P9-C11-Cl12 173°; C14-C15-O16-C17 -4° | 0.59
3: C1-N2-C4-C5 -157°; C4-C5-C6-N7 33°; N7-C8-P9-C10 -5°; C8-P9-C11-Cl12 53°; C14-C15-O16-C17 0° | 0.71
4: C1-N2-C4-C5 -12°; C4-C5-C6-N7 133°; N7-C8-P9-C10 49°; C8-P9-C11-Cl12 -72°; C14-C15-O16-C17 7° | 4.95
5: C1-N2-C4-C5 14°; C4-C5-C6-N7 26°; N7-C8-P9-C10 161°; C8-P9-C11-Cl12 177°; C14-C15-O16-C17 -72° | 9.52

## CN(C)CC#C[C@H]1C[C@H](CN)[C@H]1NNC(N)=O

1: C1-N2-C4-C5 -172°; C8-C9-C10-N11 177°; C9-C10-N11-H32 -69°; C9-C12-N13-N14 30°; C12-N13-N14-C15 -111°; hydrogen bond N11-H···O17 2.28 Å | 0.00
2: C1-N2-C4-C5 63°; C8-C9-C10-N11 -53°; C9-C10-N11-H32 59°; C9-C12-N13-N14 172°; C12-N13-N14-C15 147° | 3.30
3: C1-N2-C4-C5 -170°; C8-C9-C10-N11 67°; C9-C10-N11-H32 60°; C9-C12-N13-N14 173°; C12-N13-N14-C15 143° | 6.67
4: C1-N2-C4-C5 63°; C8-C9-C10-N11 71°; C9-C10-N11-H32 -65°; C9-C12-N13-N14 170°; C12-N13-N14-C15 145° | 8.40
5: C1-N2-C4-C5 62°; C8-C9-C10-N11 177°; C9-C10-N11-H32 63°; C9-C12-N13-N14 -83°; C12-N13-N14-C15 139° | 10.82